Enthalpies of isomers (computed, gas phase, 298.15 K):

**C11H11NO4 (±0.7 kcal/mol)**

isomer,ΔH relative to the lowest isomer listed (kcal/mol)
CC(=O)OCC(=O)Nc1cccc(C=O)c1,15.5
CC(=O)CC(=O)Nc1cccc(C(=O)O)c1,0.0
CC(=O)c1cccc(NC(=O)CC(=O)O)c1,0.3
CC(=O)Nc1cc(C=O)cc(OC(C)=O)c1,14.2
COC(=O)c1cccc(NC(=O)CC=O)c1,18.1
COC(=O)CC(=O)Nc1cccc(C=O)c1,15.8
COC(=O)c1ccc(C2CC2)cc1[N+](=O)[O-],106.8
CC(=O)Oc1cccc(NC(=O)CC=O)c1,18.6

**C13H17BrN2O2S3 (±0.3 kcal/mol)**

isomer,ΔH relative to the lowest isomer listed (kcal/mol)
NS(=O)(=O)[C@@]1(/C=C/c2cccs2)SCC[C@@]2(Br)NCC[C@@H]21,0.0
NS(=O)(=O)[C@@]1(/C=C/c2cccs2)SCC[C@@]2(Br)NCC[C@H]21,2.9
NS(=O)(=O)[C@@]1(/C=C/c2cccs2)SCC[C@]2(Br)NCC[C@H]12,0.8
NS(=O)(=O)[C@@]1(/C=C/c2cccs2)SCC[C@]2(Br)NCC[C@@H]12,8.0

**C6H11FS (±0.18 kcal/mol)**

isomer,ΔH relative to the lowest isomer listed (kcal/mol)
F[C@@H]1CCC[C@@H](S)C1,0.0
F[C@@H]1CCC[C@H](S)C1,0.4

**C11H18OS (±0.6 kcal/mol)**

isomer,ΔH relative to the lowest isomer listed (kcal/mol)
C=C[C@H](C[C@H](C=C)C1CC1)[S@@](C)=O,66.4
C1C[C@@H]2CC[C@H]3CSCC[C@@]23CO1,3.0
C[S@@](=O)/C=C/C=C\C=C\C(C)(C)C,47.2
C1CC[C@@]23CCCS[C@@H]2CO[C@H]3C1,0.0

**C15H28N3O3PSSi (±0.3 kcal/mol)**

isomer,ΔH relative to the lowest isomer listed (kcal/mol)
CCO[C@@H]1CCN([Si](C)(C)C)[C@@H]1S(=O)(=O)c1ccnnc1P(C)C,1.8
CCO[C@@H]1CCN([Si](C)(C)C)[C@H]1S(=O)(=O)c1ccnnc1P(C)C,0.0

**C4H6BrNO2 (±0.18 kcal/mol)**

isomer,ΔH relative to the lowest isomer listed (kcal/mol)
NC(=O)CO/C=C\Br,0.0
NC(=O)CO/C=C/Br,0.7

**C5H12N2O (±0.18 kcal/mol)**

isomer,ΔH relative to the lowest isomer listed (kcal/mol)
C/N=C(\N)CCCO,0.0
C/N=C(/N)CCCO,3.2

**C5H9NO (±0.17 kcal/mol)**

isomer,ΔH relative to the lowest isomer listed (kcal/mol)
CCC/N=C\C=O,6.1
CCC/N=C/C=O,0.0